Calculated positions (Å), displacements from the relaxed shape (Å), forces (kcal/mol/Å, ±0.2) and work on the way back, half of force times distance (kcal/mol), distorted molecules. Atoms in the order of the SMILES, hydrogens last

C=C/C=C/Cl

10
positions, displacements, forces, work
C -0.429 -0.889 1.738 0.145 -0.074 0.127 -21.3 91.4 -115.5 12.3
C -0.550 0.014 0.653 -0.012 -0.017 0.079 34.3 -11.7 30.5 -1.1
C 0.616 -0.042 -0.473 0.158 0.003 0.006 -121.0 -17.1 109.7 9.3
C 0.434 0.905 -1.305 -0.045 0.089 0.194 40.9 42.3 -128.9 11.5
Cl 1.690 0.696 -2.735 0.036 -0.047 0.020 -27.6 16.5 21.2 0.7
H 0.274 -1.597 1.403 0.119 0.011 -0.306 13.9 -33.8 31.7 4.2
H -1.203 -0.712 2.427 0.123 0.018 0.047 -6.8 -24.0 33.2 -0.1
H -1.343 0.881 0.660 -0.067 0.061 0.163 42.1 -40.2 -5.4 3.1
H 1.149 -0.959 -0.523 -0.054 -0.129 -0.099 20.9 -0.5 -2.7 0.4
H -0.319 1.682 -1.611 -0.086 0.063 0.002 24.6 -23.0 26.2 1.8

Sum of the work: 41.9 kcal/mol. Energy above the relaxed shape: 48.0 kcal/mol

O=Cc1ccc(CC(=O)O)s1

17
positions, displacements, forces, work
O 1.656 2.072 3.490 0.018 0.080 0.021 -31.0 -15.8 28.1 0.6
C 2.009 1.740 2.399 -0.062 -0.067 0.048 79.6 61.1 -54.9 5.8
C 1.415 1.036 1.303 0.003 0.039 -0.033 -38.2 -45.1 18.4 1.2
C 1.910 0.631 0.054 0.047 -0.117 -0.007 36.0 80.8 28.5 4.0
C 0.990 -0.087 -0.640 -0.002 0.006 0.028 -32.0 -44.6 -36.4 0.6
C -0.141 -0.435 0.103 -0.038 0.034 0.037 3.0 -22.7 -45.6 1.3
C -1.242 -1.382 -0.379 -0.002 -0.045 -0.017 -2.3 64.9 -24.9 1.2
C -2.147 -0.770 -1.528 -0.081 -0.027 -0.047 107.8 32.6 31.2 5.5
O -1.707 0.147 -2.206 0.051 -0.031 -0.022 -36.4 -26.6 6.0 0.6
O -3.262 -1.411 -1.622 -0.039 0.011 -0.003 -1.3 -39.0 42.6 0.3
S -0.136 0.251 1.630 -0.058 0.045 -0.012 19.3 13.5 3.5 0.3
H 2.989 2.261 2.008 -0.035 0.004 -0.017 -19.5 -23.3 10.5 -0.2
H 2.810 1.186 -0.351 0.025 0.027 -0.028 -23.0 -28.4 10.0 0.8
H 1.104 -0.419 -1.687 -0.046 -0.023 0.004 -0.8 5.2 18.1 0.0
H -1.837 -1.560 0.449 0.069 0.005 -0.020 -33.9 -15.4 34.5 1.6
H -0.897 -2.306 -0.745 -0.026 -0.009 -0.017 17.4 -24.9 -9.0 0.0
H -3.724 -1.058 -2.322 -0.036 -0.037 0.043 -44.6 27.8 -60.6 1.0

Sum of the work: 24.7 kcal/mol. Energy above the relaxed shape: 24.7 kcal/mol